Tautomeric equilibria, calculated (gas phase, 298.15 K, machine-learned potential, ±0.02 eV)

tautomer A: tautomer B | ΔH (A to B) (eV) | ΔG (A to B) (eV)
- C#CCS(=O)(=O)NC=C(O)OC: C#CCS(=O)(=O)NCC(=O)OC | -0.920 | -0.939